# Geometry, computed (gas phase, Å, at the energy minimum)

29
C11H14ClNO2
H -3.115 0.580 0.528
N -0.107 -1.912 0.523
H 0.150 -4.458 1.363
H -0.062 3.910 -2.941
H -0.554 -1.083 -1.744
O 2.007 -3.555 1.221
H -0.976 -2.514 2.356
C -0.787 -0.863 0.314
C -0.493 1.980 -2.088
H -1.713 1.683 0.551
C 0.008 -2.388 1.897
C 1.203 1.062 -0.661
Cl 2.499 4.611 -1.944
C -0.047 0.945 -1.268
C 1.992 2.187 -0.865
H -2.541 1.257 2.061
H -1.929 -0.071 -1.324
C -0.892 -0.296 -1.073
C 1.524 3.204 -1.686
H 1.810 -3.107 0.392
H 1.565 0.264 -0.026
H 0.964 -4.047 2.880
O -1.375 -0.213 1.350
H 0.560 -1.658 2.494
C 0.759 -3.702 1.869
C 0.285 3.110 -2.304
H 2.959 2.278 -0.394
C -2.234 0.892 1.087
H -1.461 1.904 -2.566
SMILES: CO/C(Cc1ccc(Cl)cc1)=N\CCO